Reaction thermochemistry, computed (gas phase, 298.15 K, ±0.03 eV)

reaction	type	reaction enthalpy (eV)	Gibbs energy of reaction (eV)
CS(=O)(=O)C1CCN([N+](=O)[O-])CC1 + chlorine (ClCl) ⇌ CS(=O)(=O)C1CCN([N+](=O)[O-])C(Cl)C1 + hydrogen chloride (Cl)	chlorination of a saturated carbon	-1.388	-1.351
CS(=O)(=O)C1CCN([N+](=O)[O-])CC1 + chlorine (ClCl) ⇌ O=[N+]([O-])N1CCC(S(=O)(=O)CCl)CC1 + hydrogen chloride (Cl)	chlorination of a saturated carbon	-1.006	-0.971
CS(=O)(=O)N1CCC(C(=O)O)CC1 + chlorine (ClCl) ⇌ CS(=O)(=O)N1CCC(C(=O)O)C(Cl)C1 + hydrogen chloride (Cl)	chlorination of a saturated carbon	-1.282	-1.256
CS(=O)(=O)N1CCC(C(=O)O)CC1 ⇌ CS(=O)(=O)N1CCCCC1 + carbon dioxide (O=C=O)	loss of carbon dioxide	-0.271	-0.736
CS(=O)(=O)N1CCC(C(F)(F)F)CC1 + chlorine (ClCl) ⇌ CS(=O)(=O)N1CCC(C(F)(F)F)CC1Cl + hydrogen chloride (Cl)	chlorination of a saturated carbon	-1.457	-1.422
CS(=O)(=O)N1CCC(C(F)(F)F)CC1 + chlorine (ClCl) ⇌ O=S(=O)(CCl)N1CCC(C(F)(F)F)CC1 + hydrogen chloride (Cl)	chlorination of a saturated carbon	-1.011	-0.979
CS(=O)(=O)N1CCC(C(N)=O)CC1 + chlorine (ClCl) ⇌ CS(=O)(=O)N1CCC(C(N)=O)CC1Cl + hydrogen chloride (Cl)	chlorination of a saturated carbon	-1.496	-1.449
CS(=O)(=O)N1CCC(C(N)=O)CC1 + methane (C) ⇌ CC1CCN(S(C)(=O)=O)CC1 + formamide (NC=O)	exchange of groups with methane	0.289	0.207
CS(=O)(=O)N1CCC(C2CC2)CC1 + chlorine (ClCl) ⇌ O=S(=O)(CCl)N1CCC(C2CC2)CC1 + hydrogen chloride (Cl)	chlorination of a saturated carbon	-0.937	-0.900
CS(=O)(=O)N1CCC(C2CC2)CC1 + chlorine (ClCl) ⇌ CS(=O)(=O)N1CCC(Cl)(C2CC2)CC1 + hydrogen chloride (Cl)	chlorination of a saturated carbon	-1.425	-1.370
CS(=O)(=O)N1CCC(CN)CC1 + chlorine (ClCl) ⇌ NCC1CCN(S(=O)(=O)CCl)CC1 + hydrogen chloride (Cl)	chlorination of a saturated carbon	-0.978	-0.943
CS(=O)(=O)N1CCC(CN)CC1 + methane (C) ⇌ CC1CCN(S(C)(=O)=O)CC1 + methylamine (CN)	exchange of groups with methane	0.187	0.103